Conformers (calculated, gas phase, atoms numbered as in the SMILES, hydrogens last, ±0.1 kcal/mol):

COc1ccc(C(F)(F)F)nc1

conformer: shape, energy above the lowest (kcal/mol)
- 1: C1-O2-C3-C4 0°; C5-C6-C7-F8 121°, 0.00
- 2: C1-O2-C3-C4 -178°; C5-C6-C7-F8 119°, 0.16

18
COc1ccc(C(F)(F)F)nc1 conformer 1, 0.00 kcal/mol
C 2.59 -1.36 -1.43
O 2.15 -1.19 -0.09
C 0.97 -0.55 0.08
C 0.17 -0.04 -0.93
C -1.02 0.60 -0.57
C -1.34 0.70 0.77
C -2.60 1.37 1.23
F -3.38 0.55 1.93
F -2.34 2.42 2.01
F -3.32 1.82 0.19
N -0.57 0.21 1.75
C 0.55 -0.39 1.41
H 1.89 -1.96 -2.00
H 3.54 -1.87 -1.36
H 2.74 -0.39 -1.91
H 0.44 -0.14 -1.97
H -1.67 1.00 -1.32
H 1.18 -0.78 2.21

18
COc1ccc(C(F)(F)F)nc1 conformer 2, 0.16 kcal/mol
C -2.27 -1.13 -2.06
O -1.61 0.10 -1.84
C -0.70 0.14 -0.85
C -0.08 1.36 -0.60
C 0.85 1.45 0.41
C 1.14 0.30 1.14
C 2.15 0.31 2.26
F 1.60 -0.02 3.43
F 2.70 1.53 2.41
F 3.15 -0.55 2.03
N 0.56 -0.87 0.92
C -0.34 -0.96 -0.05
H -2.83 -1.44 -1.18
H -1.57 -1.92 -2.35
H -2.96 -0.96 -2.88
H -0.35 2.22 -1.21
H 1.35 2.38 0.63
H -0.79 -1.93 -0.20

COC(=O)[C@@H](NC(=O)Nc1ccccc1)O[C@@H]1OC[C@@H](CO)S1

- 1: C1-O2-C3-O4 -2°; O2-C3-C5-N6 164°; C3-C5-N6-C7 -169°; C5-N6-C7-O8 8°; N6-C7-N9-C10 -178°, 0.00
- 2: C1-O2-C3-O4 -2°; O2-C3-C5-N6 162°; C3-C5-N6-C7 -169°; C5-N6-C7-O8 8°; N6-C7-N9-C10 -179°, 0.31
- 3: C1-O2-C3-O4 1°; O2-C3-C5-N6 -33°; C3-C5-N6-C7 -167°; C5-N6-C7-O8 11°; N6-C7-N9-C10 -178°, 2.31

COC(=O)[C@@H](NC(=O)Nc1ccccc1)O[C@@H]1OC[C@H](CO)S1

- 1: C1-O2-C3-O4 -2°; O2-C3-C5-N6 165°; C3-C5-N6-C7 -168°; C5-N6-C7-O8 7°; N6-C7-N9-C10 -180°, 0.00
- 2: C1-O2-C3-O4 1°; O2-C3-C5-N6 -57°; C3-C5-N6-C7 -165°; C5-N6-C7-O8 178°; N6-C7-N9-C10 176°; hydrogen bond N9-H···O18 2.05 Å; hydrogen bond O22-H···O4 1.94 Å, 0.20
- 3: C1-O2-C3-O4 -2°; O2-C3-C5-N6 163°; C3-C5-N6-C7 -173°; C5-N6-C7-O8 10°; N6-C7-N9-C10 180°, 0.49
- 4: C1-O2-C3-O4 -2°; O2-C3-C5-N6 156°; C3-C5-N6-C7 -172°; C5-N6-C7-O8 10°; N6-C7-N9-C10 -177°, 2.37
- 5: C1-O2-C3-O4 1°; O2-C3-C5-N6 -36°; C3-C5-N6-C7 -168°; C5-N6-C7-O8 11°; N6-C7-N9-C10 180°, 2.57